Conformers of OCC[C@@H]1CCNC1 (calculated, isolated molecules, atoms numbered as in the SMILES, hydrogens last, ±0.1 kcal/mol):

conformer: shape | relative energy (kcal/mol)
1: H9-O1-C2-C3 -69°; O1-C2-C3-C4 65°; C2-C3-C4-C5 55°; hydrogen bond O1-H···N7 1.91 Å | 0.00
2: H9-O1-C2-C3 179°; O1-C2-C3-C4 60°; C2-C3-C4-C5 178° | 3.82
3: H9-O1-C2-C3 178°; O1-C2-C3-C4 178°; C2-C3-C4-C5 179° | 3.89
4: H9-O1-C2-C3 64°; O1-C2-C3-C4 58°; C2-C3-C4-C5 179° | 4.04
5: H9-O1-C2-C3 180°; O1-C2-C3-C4 -67°; C2-C3-C4-C5 -172° | 4.07